# Bonds broken and formed, calculated (isolated molecules, 298.15 K, bond dissociation enthalpies in kJ/mol, from a machine-learned potential, ±2 kJ/mol)

CC(=O)Oc1cnccc1CO + bromine, BrBr -> CC(=O)Oc1cnccc1Br + OCBr
Broken: C-C in CC(=O)Oc1cnccc1CO 427.7, Br-Br in bromine, BrBr 192.5
Formed: C-Br in CC(=O)Oc1cnccc1Br 340.6, C-Br in OCBr 287.5
ΔH = 620.2 - 628.1 = -7.9 kJ/mol

CC(=O)Oc1cnccc1N(C)C + hydrogen, [H][H] -> CN(C)c1ccncc1 + acetic acid, CC(=O)O
Broken: C-O in CC(=O)Oc1cnccc1N(C)C 402.7, H-H in hydrogen, [H][H] 435.4
Formed: C-H in CN(C)c1ccncc1 468.4, O-H in acetic acid, CC(=O)O 457.3
ΔH = 838.1 - 925.7 = -87.6 kJ/mol

CC(=O)Oc1cnccc1S + chlorine, ClCl -> O=C(CCl)Oc1cnccc1S + hydrogen chloride, Cl
Broken: C-H in CC(=O)Oc1cnccc1S 412.4, Cl-Cl in chlorine, ClCl 242.0
Formed: C-Cl in O=C(CCl)Oc1cnccc1S 319.7, H-Cl in hydrogen chloride, Cl 431.1
ΔH = 654.4 - 750.8 = -96.4 kJ/mol

CC(=O)Oc1cnccc1S(C)(=O)=O + chlorine, ClCl -> hydrogen chloride, Cl + CC(=O)Oc1cncc(Cl)c1S(C)(=O)=O
Broken: H-C in CC(=O)Oc1cnccc1S(C)(=O)=O 478.1, Cl-Cl in chlorine, ClCl 242.0
Formed: H-Cl in hydrogen chloride, Cl 431.1, C-Cl in CC(=O)Oc1cncc(Cl)c1S(C)(=O)=O 387.5
ΔH = 720.1 - 818.6 = -98.5 kJ/mol